Conformers, computed (isolated molecules, atoms numbered as in the SMILES, hydrogens last, ±0.1 kcal/mol):

**C=C[C@@H](O/C=C\B(O)O)[S@](C)=O**

conformer: shape | ΔE (kcal/mol)
1: C1-C2-C3-O4 4°; C2-C3-O4-C5 -161°; C3-O4-C5-C6 -172°; C5-C6-B7-O8 -178°; C6-B7-O8-H19 -180° | 0.00
2: C1-C2-C3-O4 156°; C2-C3-O4-C5 -163°; C3-O4-C5-C6 -172°; C5-C6-B7-O8 175°; C6-B7-O8-H19 0° | 2.74
3: C1-C2-C3-O4 -40°; C2-C3-O4-C5 -168°; C3-O4-C5-C6 174°; C5-C6-B7-O8 179°; C6-B7-O8-H19 180° | 3.38
4: C1-C2-C3-O4 155°; C2-C3-O4-C5 64°; C3-O4-C5-C6 171°; C5-C6-B7-O8 -178°; C6-B7-O8-H19 0° | 5.45

**O=[N+]([O-])CS[C@@]1(O)O[C@@H](C(F)(F)F)C[C@]1(OC(F)(F)F)C(F)F**

1: O1-N2-C4-S5 135°; N2-C4-S5-C6 86°; C4-S5-C6-O7 -84°; S5-C6-O7-H26 44°; O8-C9-C10-F11 -178°; hydrogen bond O7-H···O3 1.84 Å | 0.00
2: O1-N2-C4-S5 49°; N2-C4-S5-C6 -94°; C4-S5-C6-O7 39°; S5-C6-O7-H26 31°; O8-C9-C10-F11 60°; hydrogen bond O7-H···O1 1.86 Å | 2.01
3: O1-N2-C4-S5 -49°; N2-C4-S5-C6 84°; C4-S5-C6-O7 -83°; S5-C6-O7-H26 47°; O8-C9-C10-F11 -61°; hydrogen bond O7-H···O1 1.83 Å | 2.67
4: O1-N2-C4-S5 115°; N2-C4-S5-C6 -91°; C4-S5-C6-O7 -163°; S5-C6-O7-H26 62°; O8-C9-C10-F11 58° | 4.73

**O=[N+]([O-])CS[C@@]1(O)O[C@H](C(F)(F)F)C[C@]1(OC(F)(F)F)C(F)F**

1: O1-N2-C4-S5 126°; N2-C4-S5-C6 90°; C4-S5-C6-O7 -77°; S5-C6-O7-H26 39°; O8-C9-C10-F11 179°; hydrogen bond O7-H···O3 1.81 Å | 0.00
2: O1-N2-C4-S5 44°; N2-C4-S5-C6 -93°; C4-S5-C6-O7 41°; S5-C6-O7-H26 32°; O8-C9-C10-F11 177°; hydrogen bond O7-H···O1 1.90 Å | 1.33
3: O1-N2-C4-S5 -66°; N2-C4-S5-C6 -79°; C4-S5-C6-O7 -142°; S5-C6-O7-H26 60°; O8-C9-C10-F11 -61° | 2.09
4: O1-N2-C4-S5 146°; N2-C4-S5-C6 80°; C4-S5-C6-O7 -93°; S5-C6-O7-H26 50°; O8-C9-C10-F11 60°; hydrogen bond O7-H···O3 1.92 Å | 2.34

**CS[C@@H](C)CN**

1: C1-S2-C3-C4 171°; S2-C3-C5-N6 -60°; C3-C5-N6-H16 50° | 0.00
2: C1-S2-C3-C4 -63°; S2-C3-C5-N6 57°; C3-C5-N6-H16 -50° | 0.11
3: C1-S2-C3-C4 76°; S2-C3-C5-N6 69°; C3-C5-N6-H16 -61° | 0.26
4: C1-S2-C3-C4 73°; S2-C3-C5-N6 65°; C3-C5-N6-H16 63° | 0.32
5: C1-S2-C3-C4 167°; S2-C3-C5-N6 175°; C3-C5-N6-H16 60° | 0.87

**CC(=O)N/C=[O+]/[O-]**

1: C1-C2-N4-C5 179°; C2-N4-C5-O6 -180° | 0.00
2: C1-C2-N4-C5 0°; C2-N4-C5-O6 -180° | 0.80
3: C1-C2-N4-C5 0°; C2-N4-C5-O6 0° | 1.38
4: C1-C2-N4-C5 180°; C2-N4-C5-O6 1° | 5.36

**C#CCC#CCCO**

1: C5-C6-C7-O8 -59°; C6-C7-O8-H16 58° | 0.00
2: C5-C6-C7-O8 -61°; C6-C7-O8-H16 55° | 0.34
3: C5-C6-C7-O8 180°; C6-C7-O8-H16 179° | 1.44
4: C5-C6-C7-O8 180°; C6-C7-O8-H16 179° | 1.49
5: C5-C6-C7-O8 178°; C6-C7-O8-H16 70° | 1.63